Conformers, computed (gas phase, atoms numbered as in the SMILES, hydrogens last, machine-learned potential, ±0.4 kJ/mol)

C#CC[C@H](F)C(=O)OC

conformer: shape | energy above the lowest (kJ/mol)
1: C2-C3-C4-F5 64°; C3-C4-C6-O7 -58°; C4-C6-O8-C9 -179° | 0.0
2: C2-C3-C4-F5 -178°; C3-C4-C6-O7 60°; C4-C6-O8-C9 177° | 0.6
3: C2-C3-C4-F5 -65°; C3-C4-C6-O7 -54°; C4-C6-O8-C9 180° | 0.9
4: C2-C3-C4-F5 179°; C3-C4-C6-O7 -121°; C4-C6-O8-C9 179° | 1.5
5: C2-C3-C4-F5 -65°; C3-C4-C6-O7 104°; C4-C6-O8-C9 178° | 1.8

C#CC[C@H](F)C(C)(C)C

1: C2-C3-C4-F5 -66°; C3-C4-C6-C7 56° | 0.0
2: C2-C3-C4-F5 -155°; C3-C4-C6-C7 -178° | 1.1
3: C2-C3-C4-F5 60°; C3-C4-C6-C7 69° | 6.1

C#CC[C@H](F)CC(C)=O

1: C2-C3-C4-F5 69°; C3-C4-C6-C7 -68°; C4-C6-C7-C8 173° | 0.0
2: C2-C3-C4-F5 -172°; C3-C4-C6-C7 66°; C4-C6-C7-C8 101° | 4.7
3: C2-C3-C4-F5 -63°; C3-C4-C6-C7 -74°; C4-C6-C7-C8 -179° | 5.5

C#CC[C@H](F)CC(C)C

1: C2-C3-C4-F5 -173°; C3-C4-C6-C7 178°; C4-C6-C7-C8 63° | 0.0
2: C2-C3-C4-F5 66°; C3-C4-C6-C7 179°; C4-C6-C7-C8 62° | 3.9
3: C2-C3-C4-F5 -65°; C3-C4-C6-C7 176°; C4-C6-C7-C8 -177° | 4.1
4: C2-C3-C4-F5 -177°; C3-C4-C6-C7 47°; C4-C6-C7-C8 -175° | 4.4
5: C2-C3-C4-F5 -171°; C3-C4-C6-C7 -169°; C4-C6-C7-C8 -64° | 6.2